Distorted molecules, calculated positions (Å) and forces (eV/Å, ±0.009). Atoms in the order of the SMILES, hydrogens last

# CC#C/C=C/C=C/C=C/c1ccc(Cl)cc1

Energy above the relaxed shape: 0.631 eV

{"atoms": ["C", "C", "C", "C", "C", "C", "C", "C", "C", "C", "C", "C", "C", "Cl", "C", "C", "H", "H", "H", "H", "H", "H", "H", "H", "H", "H", "H", "H", "H"],
 "positions": [[2.398, 6.88, -2.819], [1.94, 5.509, -2.673], [1.63, 4.354, -2.521], [1.197, 2.994, -2.368], [0.878, 2.467, -1.194], [0.434, 1.094, -1.097], [0.107, 0.528, 0.119], [-0.307, -0.83, 0.239], [-0.656, -1.403, 1.479], [-1.042, -2.742, 1.663], [-1.284, -3.182, 3.016], [-1.668, -4.499, 3.307], [-1.833, -5.442, 2.249], [-2.263, -7.063, 2.596], [-1.575, -5.021, 0.929], [-1.2, -3.738, 0.637], [2.099, 7.313, -3.81], [1.939, 7.537, -2.065], [3.465, 6.958, -2.774], [1.169, 2.38, -3.29], [0.87, 3.051, -0.287], [0.399, 0.514, -1.901], [0.128, 1.129, 1.029], [-0.377, -1.42, -0.675], [-0.539, -0.813, 2.358], [-1.187, -2.49, 3.801], [-1.903, -4.824, 4.274], [-1.749, -5.745, 0.123], [-0.987, -3.464, -0.364]],
 "forces": [[-1.125, 0.908, -0.884], [0.296, 0.35, -0.034], [-0.424, -0.815, 0.018], [0.724, 0.917, -1.66], [-0.796, -1.202, 0.535], [0.092, 2.007, 4.902], [0.147, 0.593, -0.937], [-0.748, -0.939, 2.051], [1.174, 1.57, -3.26], [-0.808, -2.947, 1.301], [-0.243, -1.196, -2.022], [0.012, -0.156, -2.395], [0.715, 1.945, 0.393], [-0.117, -0.137, -0.017], [-0.69, -1.418, 0.091], [0.304, 1.475, 1.527], [0.177, -0.516, 0.771], [0.283, -0.287, -0.12], [0.604, -0.019, 0.223], [-0.019, 0.391, 0.711], [0.159, 0.152, 0.039], [-0.111, -2.196, -3.447], [0.089, -0.083, -0.24], [0.023, 0.08, 0.227], [-0.021, 0.506, 0.503], [0.12, 0.766, 0.855], [-0.101, -0.213, 1.33], [0.268, 0.355, 0.343], [0.018, 0.107, -0.804]]}

# C[S@@](=O)CC(O)(O)C1CCC1

Energy above the relaxed shape: 1.317 eV

{"atoms": ["C", "S", "O", "C", "C", "O", "O", "C", "C", "C", "C", "H", "H", "H", "H", "H", "H", "H", "H", "H", "H", "H", "H", "H", "H"],
 "positions": [[-0.387, 2.877, -2.597], [0.61, 2.539, -1.152], [-0.024, 3.19, -0.007], [0.066, 0.809, -0.95], [0.595, 0.286, 0.361], [1.942, 0.481, 0.439], [-0.105, 0.82, 1.36], [0.333, -1.205, 0.43], [0.521, -1.945, 1.716], [-0.722, -2.799, 1.418], [-1.122, -1.746, 0.332], [-0.256, 3.961, -2.807], [-1.401, 2.674, -2.4], [0.035, 2.312, -3.464], [0.658, 0.291, -1.838], [-0.927, 0.703, -1.074], [2.249, 0.346, 1.331], [-0.047, 1.768, 1.142], [0.923, -1.742, -0.456], [1.505, -2.454, 1.974], [0.363, -1.24, 2.522], [-0.417, -3.802, 0.941], [-1.332, -3.02, 2.26], [-1.505, -2.136, -0.508], [-1.694, -1.021, 0.872]],
 "forces": [[1.714, 0.933, -1.104], [0.166, -1.448, -0.926], [-0.623, 1.284, 1.37], [5.968, -0.12, -2.776], [-0.945, -3.204, -1.193], [1.766, 1.098, -0.598], [-0.654, 2.054, 1.826], [0.928, -2.149, -4.009], [1.497, -0.617, 1.448], [1.616, -1.485, -1.391], [1.904, 0.803, 4.465], [-0.116, -0.688, 0.142], [-1.232, -0.384, 0.149], [-0.478, 0.325, 0.739], [-1.319, 0.689, 1.679], [-3.363, -0.233, -0.206], [-0.133, -0.114, 0.356], [-0.599, 0.358, 0.791], [-0.829, 1.227, 1.803], [-1.128, 0.495, -0.681], [-0.38, 0.018, 0.393], [-0.44, 1.499, 0.623], [-0.859, -0.018, 0.455], [-1.389, -0.815, -3.101], [-1.072, 0.492, -0.253]]}